## Calculated vibrations (gas phase, harmonic)

### ClC(Cl)[C@H](Cl)c1ccsc1, C6H5Cl3S

Harmonic vibrations (cm^-1): 37, 68, 91, 156, 174, 230, 255, 308, 362, 462, 505, 614, 657, 673, 698, 762, 773, 813, 823, 856, 896, 907, 947, 1045, 1104, 1183, 1225, 1251, 1266, 1280, 1349, 1435, 1453, 1577, 3104, 3146, 3235, 3246, 3259
Zero-point energy: 252.6 kJ/mol
Entropy at 298.15 K (vibrations below 60 cm^-1 counted as 60): 425.0 J/(mol K)
Rotational constants (GHz): 0.956, 0.548, 0.459

### FC(F)(F)CBCCl, C3H5BClF3

Harmonic vibrations (cm^-1): 37, 75, 102, 148, 165, 332, 385, 447, 497, 546, 556, 630, 665, 685, 861, 915, 953, 996, 1084, 1112, 1157, 1214, 1258, 1285, 1303, 1373, 1414, 1432, 2642, 3048, 3053, 3089, 3100
Zero-point energy: 218.7 kJ/mol
Entropy at 298.15 K (vibrations below 60 cm^-1 counted as 60): 394.8 J/(mol K)
Rotational constants (GHz): 3.626, 0.687, 0.648

### O=C(Oc1nc[nH]n1)[C@H]1CCc2nccnc2C1, C11H11N5O2

Harmonic vibrations (cm^-1): 21, 32, 45, 57, 89, 120, 151, 194, 220, 283, 309, 358, 358, 444, 458, 489, 503, 526, 545, 594, 600, 681, 688, 720, 732, 757, 765, 829, 862, 866, 874, 894, 924, 937, 983, 987, 994, 1021, 1038, 1078, 1088, 1110, 1136, 1159, 1169, 1179, 1187, 1188, 1241, 1257, 1266, 1290, 1300, 1324, 1340, 1367, 1375, 1381, 1419, 1443, 1481, 1482, 1491, 1496, 1500, 1505, 1567, 1590, 1613, 1834, 3032, 3039, 3051, 3058, 3100, 3104, 3108, 3176, 3193, 3276, 3678
Zero-point energy: 589.9 kJ/mol
Entropy at 298.15 K (vibrations below 60 cm^-1 counted as 60): 507.2 J/(mol K)
Rotational constants (GHz): 1.722, 0.171, 0.161

### COc1c(CO[C@H]2CC[C@H]3N[C@H]32)cccc1C(=O)C1CCCC1, C19H25NO3

Harmonic vibrations (cm^-1): 12, 21, 28, 32, 44, 53, 82, 87, 123, 136, 154, 160, 175, 217, 225, 236, 255, 275, 286, 314, 338, 357, 374, 388, 425, 510, 514, 538, 561, 571, 595, 603, 613, 654, 665, 714, 745, 783, 809, 810, 821, 838, 849, 876, 881, 884, 912, 923, 926, 939, 943, 954, 957, 966, 996, 997, 1011, 1024, 1032, 1038, 1044, 1046, 1082, 1084, 1106, 1109, 1125, 1133, 1147, 1170, 1173, 1186, 1188, 1200, 1206, 1223, 1235, 1245, 1253, 1257, 1263, 1265, 1278, 1289, 1293, 1310, 1312, 1331, 1337, 1338, 1342, 1353, 1354, 1366, 1380, 1400, 1430, 1440, 1462, 1487, 1491, 1496, 1498, 1500, 1503, 1503, 1505, 1512, 1516, 1522, 1637, 1639, 1729, 2972, 2997, 3022, 3032, 3044, 3050, 3055, 3060, 3062, 3083, 3086, 3096, 3102, 3102, 3111, 3117, 3118, 3140, 3156, 3176, 3178, 3189, 3196, 3210, 3514
Zero-point energy: 1085.0 kJ/mol
Entropy at 298.15 K (vibrations below 60 cm^-1 counted as 60): 641.0 J/(mol K)
Rotational constants (GHz): 0.460, 0.141, 0.120

### CO[C@](O)(C#N)CS(C)(=O)=O, C5H9NO4S

Harmonic vibrations (cm^-1): 53, 99, 106, 122, 153, 193, 210, 234, 240, 282, 309, 356, 384, 415, 475, 490, 538, 579, 638, 668, 720, 774, 798, 883, 983, 986, 1036, 1049, 1103, 1164, 1189, 1208, 1225, 1260, 1295, 1355, 1373, 1433, 1454, 1467, 1469, 1481, 1503, 1521, 2292, 3044, 3068, 3085, 3130, 3152, 3170, 3171, 3200, 3622
Zero-point energy: 396.0 kJ/mol
Entropy at 298.15 K (vibrations below 60 cm^-1 counted as 60): 450.4 J/(mol K)
Rotational constants (GHz): 1.739, 0.670, 0.608

### C/C=C/c1cccc(C)c1, C10H12

Harmonic vibrations (cm^-1): 16, 21, 118, 132, 194, 211, 286, 304, 364, 432, 440, 527, 553, 626, 700, 756, 775, 828, 892, 919, 925, 978, 987, 994, 1014, 1031, 1064, 1066, 1111, 1132, 1183, 1188, 1268, 1306, 1331, 1350, 1353, 1417, 1418, 1466, 1488, 1496, 1499, 1506, 1526, 1631, 1656, 1711, 3030, 3039, 3090, 3106, 3119, 3127, 3134, 3155, 3172, 3176, 3178, 3199
Zero-point energy: 494.8 kJ/mol
Entropy at 298.15 K (vibrations below 60 cm^-1 counted as 60): 415.9 J/(mol K)
Rotational constants (GHz): 2.690, 0.750, 0.591